Computed geometry and vibrations (isolated molecules, Å, at the energy minimum)

Brc1ncccc1-c1cccs1, C9H6BrNS:

18
Brc1ncccc1-c1cccs1 C9H6BrNS
N 1.9309 -2.1975 -0.1017
C 1.1090 -1.2953 -0.5986
C -2.2875 1.6612 -1.5119
C 0.4246 -0.3283 0.1572
C 2.1523 -2.1874 1.2159
C -1.7601 2.7412 -0.8622
C -0.5123 0.6541 -0.3993
C 1.5647 -1.2675 2.0691
H -2.0933 3.7644 -0.8919
H 0.1928 0.3849 2.1609
C -1.5709 0.4655 -1.2488
H -3.1533 1.7167 -2.1526
H 2.8302 -2.9443 1.5857
S -0.3960 2.3091 0.0710
H 1.7759 -1.2865 3.1276
C 0.6912 -0.3368 1.5282
H -1.8258 -0.4969 -1.6628
Br 0.9278 -1.3567 -2.4859

Frequencies (harmonic, cm-1): 36, 80, 98, 152, 201, 268, 304, 371, 400, 464, 510, 547, 602, 622, 664, 710, 746, 755, 764, 816, 854, 870, 922, 962, 972, 998, 1069, 1075, 1095, 1110, 1143, 1228, 1240, 1268, 1300, 1389, 1428, 1462, 1490, 1576, 1596, 1626, 3187, 3192, 3218, 3220, 3234, 3256
Zero-point energy: 329.5 kJ/mol
Entropy at 298.15 K (vibrations below 60 cm^-1 counted as 60): 425.4 J/(mol K)
Rotational constants (GHz): 0.859, 0.519, 0.344

C#CCc1ccccn1, C8H7N:

16
C#CCc1ccccn1 C8H7N
H 1.4137 2.0230 2.6469
H 0.7615 -1.7226 -1.6114
C 1.6231 0.0882 1.7360
H -0.4386 2.6796 1.0981
C -2.1285 -0.8491 -2.6585
C 0.2418 -0.4383 -0.0079
C -0.3880 0.7996 0.0593
H -0.3741 -2.4116 -0.4822
H -1.1835 1.0370 -0.6306
C 1.0575 1.3496 1.8818
H -2.9198 -0.5981 -3.3198
C -0.1284 -1.4968 -1.0226
N 1.2332 -0.7947 0.8168
C -1.2262 -1.1423 -1.9157
H 2.4262 -0.2320 2.3873
C 0.0301 1.7086 1.0227

Frequencies (harmonic, cm-1): 33, 129, 185, 315, 318, 410, 439, 469, 615, 639, 643, 660, 736, 765, 819, 904, 950, 978, 988, 1013, 1015, 1070, 1115, 1166, 1233, 1236, 1284, 1300, 1356, 1460, 1474, 1508, 1622, 1641, 2180, 3055, 3092, 3174, 3193, 3213, 3218, 3464
Zero-point energy: 329.5 kJ/mol
Entropy at 298.15 K (vibrations below 60 cm^-1 counted as 60): 364.2 J/(mol K)
Rotational constants (GHz): 4.464, 1.083, 0.876

C#CCc1cccnc1-c1ccc(OC)cc1, C15H13NO:

30
C#CCc1cccnc1-c1ccc(OC)cc1 C15H13NO
C 1.2898 0.7720 -1.7268
H 0.5590 -1.2460 -1.5991
C -2.9381 -2.4977 3.1489
H 0.6342 -0.9782 3.7608
C -1.5451 -0.0144 -3.6779
H -2.4461 0.1805 -4.2042
C 1.1655 1.0761 -0.3613
H 1.8935 0.3905 2.1130
C 0.7264 -0.4830 -2.3578
H -3.2539 -3.0363 4.0360
C 2.5997 2.7743 -1.9687
H 2.1169 1.4442 -3.5843
H -2.5784 -1.3565 0.9545
H -1.3284 -0.0312 -0.6645
C 2.0126 1.6520 -2.5269
N 1.7698 2.1441 0.1870
H 3.1617 3.4750 -2.5682
C 0.3934 0.2435 0.5902
C -1.5948 -1.0004 1.2183
C -0.8719 -0.2498 0.2914
C 0.2252 -0.7669 2.7834
H -2.9107 -3.1811 2.2985
H -3.6428 -1.6906 2.9425
C 0.9243 -0.0151 1.8604
C 2.4623 2.9630 -0.5994
H 2.9259 3.8098 -0.1097
H 1.4626 -0.8808 -3.0580
C -0.5212 -0.2394 -3.0832
O -1.6505 -1.9911 3.4394
C -1.0407 -1.2665 2.4656

Frequencies (harmonic, cm-1): 45, 53, 61, 79, 102, 115, 176, 210, 244, 268, 272, 321, 333, 360, 395, 426, 447, 485, 496, 537, 574, 594, 627, 647, 649, 650, 704, 739, 793, 802, 823, 830, 852, 861, 931, 952, 967, 971, 986, 997, 1027, 1053, 1081, 1087, 1127, 1133, 1183, 1191, 1200, 1213, 1215, 1273, 1285, 1293, 1321, 1339, 1341, 1350, 1444, 1473, 1480, 1482, 1487, 1507, 1518, 1558, 1611, 1626, 1636, 1663, 2175, 3022, 3052, 3090, 3104, 3158, 3172, 3176, 3187, 3196, 3211, 3211, 3219, 3463
Zero-point energy: 628.1 kJ/mol
Entropy at 298.15 K (vibrations below 60 cm^-1 counted as 60): 512.2 J/(mol K)
Rotational constants (GHz): 0.840, 0.288, 0.225